Bonds broken and formed (computed, isolated molecules, 298.15 K, bond dissociation enthalpies in kcal/mol, ±0.4 kcal/mol):

CCC=CN + C (methane) → CC=CCC + N (ammonia)
Broken: C-N in CCC=CN 101.5, C-H in C (methane) 104.7
Formed: C-C in CC=CCC 101.7, N-H in N (ammonia) 107.2
ΔH = 206.2 - 208.9 = -2.7 kcal/mol